## Reaction enthalpies from bond strengths, computed (gas phase, 298.15 K, bond dissociation enthalpies in kJ/mol, ±2 kJ/mol)

CC(CCC=O)C(C)(C)C + N → CC(CN)C(C)(C)C + CC=O: ΔH 38.1 kJ/mol
  broken: C-C in CC(CCC=O)C(C)(C)C 341.5, N-H in N 448.6
  formed: C-N in CC(CN)C(C)(C)C 353.4, C-H in CC=O 398.6

CC(CCC=O)C1CC1 + F → O=CCF + CC(C)C1CC1: ΔH 63.9 kJ/mol
  broken: C-C in CC(CCC=O)C1CC1 347.3, F-H in F 570.3
  formed: C-F in O=CCF 428.0, C-H in CC(C)C1CC1 425.7

CC(CCCN)C(=O)O + [H][H] → CC(C)C(=O)O + CCN: ΔH -41.8 kJ/mol
  broken: C-C in CC(CCCN)C(=O)O 375.8, H-H in [H][H] 435.4
  formed: C-H in CC(C)C(=O)O 427.3, C-H in CCN 425.7

CC(CCCN)C(C)(C)C + OO → CC(C)(C)C(O)CCCN + CO: ΔH -227.3 kJ/mol
  broken: C-C in CC(CCCN)C(C)(C)C 359.6, O-O in OO 209.5
  formed: C-O in CC(C)(C)C(O)CCCN 412.3, C-O in CO 384.1